Conformers, calculated (isolated molecules, atoms numbered as in the SMILES, hydrogens last, ±0.4 kJ/mol)

C=C[C@H]1CCC(=O)[C@@H](C(=O)OC)C1

conformer: shape | energy above the lowest (kJ/mol)
1: C1-C2-C3-C4 119°; C6-C8-C9-O10 95°; C8-C9-O11-C12 175° | 0.00
2: C1-C2-C3-C4 -122°; C6-C8-C9-O10 98°; C8-C9-O11-C12 175° | 1.33
3: C1-C2-C3-C4 119°; C6-C8-C9-O10 -98°; C8-C9-O11-C12 -176° | 3.23
4: C1-C2-C3-C4 -122°; C6-C8-C9-O10 -98°; C8-C9-O11-C12 -175° | 4.82
5: C1-C2-C3-C4 10°; C6-C8-C9-O10 172°; C8-C9-O11-C12 -180° | 6.76

C=C[C@H]1CCC(=O)[C@H](C(C)(C)C)C1

1: C1-C2-C3-C4 11°; C6-C8-C9-C10 57° | 0.00
2: C1-C2-C3-C4 -138°; C6-C8-C9-C10 -65° | 0.18
3: C1-C2-C3-C4 120°; C6-C8-C9-C10 175° | 2.18
4: C1-C2-C3-C4 119°; C6-C8-C9-C10 40° | 5.95
5: C1-C2-C3-C4 -2°; C6-C8-C9-C10 41° | 8.12

C=C[C@H]1CCC(=O)[C@@H](C(C)(C)C)C1

1: C1-C2-C3-C4 118°; C6-C8-C9-C10 -175° | 0.00
2: C1-C2-C3-C4 -122°; C6-C8-C9-C10 -57° | 1.82
3: C1-C2-C3-C4 118°; C6-C8-C9-C10 52° | 11.01
4: C1-C2-C3-C4 -121°; C6-C8-C9-C10 53° | 13.29
5: C1-C2-C3-C4 -117°; C6-C8-C9-C10 62° | 17.09

C=C[C@H]1CCC(=O)[C@@H](C(C)C)C1

1: C1-C2-C3-C4 118°; C6-C8-C9-C10 73° | 0.00
2: C1-C2-C3-C4 118°; C6-C8-C9-C10 -69° | 0.10
3: C1-C2-C3-C4 -120°; C6-C8-C9-C10 -162° | 1.63
4: C1-C2-C3-C4 -123°; C6-C8-C9-C10 168° | 1.96
5: C1-C2-C3-C4 -3°; C6-C8-C9-C10 63° | 4.97